# Calculated tautomers (gas phase, 298.15 K, from a machine-learned potential, ±1.5 kJ/mol)

| tautomer A | tautomer B | ΔH (A to B) (kJ/mol) | ΔG (A to B) (kJ/mol) | B at equilibrium (%) |
| --- | --- | --- | --- | --- |
| S=c1ncs[nH]1 | Sc1ncsn1 | -51 | -50 | >99 |
| CC=C(O)N(C)CF | CCC(=O)N(C)CF | -96 | -97 | >99 |
| CC(C=CO)C(F)F | CC(CC=O)C(F)F | -38 | -37 | >99 |
| C=C(O)NC | CN=C(C)O | -46 | -51 | >99 |
| CNC(C)=O | CN=C(C)O | 54 | 56 | <1 |
| CC=C(O)NCCC | CCCNC(=O)CC | -106 | -105 | >99 |
| CCCN=C(O)CC | CCCNC(=O)CC | -56 | -59 | >99 |
| CP(C)CC=O | CP(C)C=CO | 22 | 22 | <1 |
| C=CCOC(O)=CO | C=CCOC(=O)CO | -116 | -114 | >99 |
| C=CCOC(O)C=O | C=CCOC(=O)CO | -78 | -77 | >99 |
| CS(=O)(=O)C1=C(O)CC1 | CS(=O)(=O)C1CCC1=O | -42 | -43 | >99 |
| CS(=O)(=O)C1CC=C1O | CS(=O)(=O)C1CCC1=O | -53 | -54 | >99 |
| C=CC=NC(=C)O | C=CC=NC(C)=O | -60 | -64 | >99 |
| C#CCC1=C(O)OCC1 | C#CCC1CCOC1=O | -103 | -100 | >99 |
| C=CC#CO | C=CC=C=O | -132 | -128 | >99 |
| Fc1ccc[nH]c1=S | Fc1cccnc1S | -11 | -13 | >99 |